Calculated conformers of C/C(=C\ONc1c(OC#N)nnc2cnnnc12)[C@H](O)/C=N/O (gas phase, atoms numbered as in the SMILES, hydrogens last, machine-learned potential, ±0.1 kcal/mol)

conformer	shape	ΔE (kcal/mol)
1	C2-C3-O4-N5 -168°; C3-O4-N5-C6 -123°; O4-N5-C6-C7 44°; C6-C7-O8-C9 178°; C1-C2-C19-O20 -172°	0.00
2	C2-C3-O4-N5 152°; C3-O4-N5-C6 -118°; O4-N5-C6-C7 42°; C6-C7-O8-C9 -178°; C1-C2-C19-O20 54°	0.28
3	C2-C3-O4-N5 -167°; C3-O4-N5-C6 -122°; O4-N5-C6-C7 46°; C6-C7-O8-C9 177°; C1-C2-C19-O20 -64°; hydrogen bond O20-H···N22 2.15 Å	0.49
4	C2-C3-O4-N5 178°; C3-O4-N5-C6 121°; O4-N5-C6-C7 -44°; C6-C7-O8-C9 -179°; C1-C2-C19-O20 -51°	1.01
5	C2-C3-O4-N5 158°; C3-O4-N5-C6 127°; O4-N5-C6-C7 -47°; C6-C7-O8-C9 -177°; C1-C2-C19-O20 52°	1.05